# Computed electron affinities of radicals (isolated molecules, 298.15 K, ±0.5 kcal/mol)

radical	anion	electron affinity (kcal/mol)
C=Cc1ncc([NH])cn1	C=Cc1ncc([NH-])cn1	51.3
C=Cc1ncc([O])cn1	C=Cc1ncc([O-])cn1	65.5
C=Cc1ncc([S])cn1	C=Cc1ncc([S-])cn1	66.2
CCc1cnc([S])nc1	CCc1cnc([S-])nc1	62.3
COc1cnc([O])nc1	COc1cnc([O-])nc1	64.3
COc1cnc([S])nc1	COc1cnc([S-])nc1	60.4